# Calculated geometry (isolated molecules, Å, at the energy minimum)

## CP(C)/C(CC(=O)Nc1cc2nnccc2cc1Br)=N\O, C13H14BrN4O2P

35
CP(C)/C(CC(=O)Nc1cc2nnccc2cc1Br)=N\O C13H14BrN4O2P
O -2.8432 -1.7605 -2.5426
H -5.5967 0.6442 -0.9621
C -4.8072 0.3188 -1.6394
C -0.9139 1.2648 -2.2073
C 3.0395 0.0772 1.9992
H 5.5273 -0.8231 4.6392
C -1.9959 0.2326 -2.0406
H -5.0242 -0.6901 -1.9751
N -1.8592 -0.7939 -2.8005
H 2.7218 -3.2864 1.4998
H -3.9158 2.3521 0.4243
H -4.7775 0.9912 -2.4959
H 0.1177 -0.7571 -1.2737
H -2.1862 2.4106 0.1044
N 0.5315 -0.0006 -0.7481
C 1.6852 -1.7628 0.4397
Br 0.7605 -3.0300 -0.6166
O 0.4516 2.2757 -0.5064
H 4.4340 -2.6904 3.3754
C -3.1511 2.1426 -0.3233
N 4.5393 0.6806 3.6458
H 1.9721 1.5956 0.9074
C 1.4444 -0.3664 0.2382
C 0.0886 1.2588 -1.0590
C 2.1249 0.5359 1.0239
H -0.3747 1.0461 -3.1304
C 2.5642 -2.2245 1.3755
C 4.1995 -1.6547 3.1710
H -3.3436 2.7636 -1.1983
C 3.2687 -1.3016 2.1833
C 4.7989 -0.6366 3.8641
N 3.6803 1.0332 2.7362
H -1.3146 2.2726 -2.2645
P -3.2354 0.3437 -0.6867
H -2.6108 -2.4612 -3.1566

Rotational constants (GHz): 0.388, 0.136, 0.110

## O=CN1CCC[C@H]2[C@H](Cc3ncn[nH]3)CCC[C@H]21, C13H20N4O

38
O=CN1CCC[C@H]2[C@H](Cc3ncn[nH]3)CCC[C@H]21 C13H20N4O
C 1.1034 0.9447 -0.7082
C -0.2230 -0.6436 0.7700
N -0.9177 -0.8160 -2.5499
H -1.5686 -0.7678 -1.7710
N 0.7469 -0.5674 -3.9377
C 2.3118 -0.6063 0.8617
H -0.7162 -0.1950 3.4709
H 3.0997 -1.3540 0.9421
C 2.0871 -0.2247 -0.5966
N -1.0354 -1.8528 -3.4135
H 0.1800 -2.3110 -5.0541
H 1.6412 1.8539 -0.4213
H 0.0582 2.7723 1.1163
C 0.6366 1.1622 -2.1564
H -2.1318 1.9341 1.8111
H 2.6656 0.2745 1.4027
H 1.4696 1.5247 -2.7573
H -1.1621 2.2067 3.2544
N -1.4363 -0.7260 1.5845
C 1.0221 -1.1400 1.5120
H 0.8869 1.5426 2.0495
H -0.3939 -1.3027 -0.0769
H 3.0289 0.0486 -1.0738
H 1.0101 -2.2298 1.4941
C -0.0175 -1.6530 -4.2264
C -1.4759 0.1323 2.7625
C -2.6000 -0.9633 0.9318
C 0.1512 -0.0591 -2.8689
C -0.0835 0.7942 0.2685
H -1.0098 1.0289 -0.2685
C -1.2512 1.5886 2.3601
O -2.7022 -1.2453 -0.2529
H 0.9972 -0.8481 2.5610
C -0.0182 1.7422 1.4694
H -0.1347 1.9355 -2.1708
H -3.4800 -0.8947 1.5853
H 1.7067 -1.0894 -1.1469
H -2.4452 0.0040 3.2431

Rotational constants (GHz): 0.686, 0.346, 0.285

## O=CN1CCC[C@H]2[C@H](Cc3ncn[nH]3)CCC[C@@H]21, C13H20N4O

38
O=CN1CCC[C@H]2[C@H](Cc3ncn[nH]3)CCC[C@@H]21 C13H20N4O
H -1.0894 -2.5896 -3.5800
O -2.1300 -0.8454 -3.6978
C 1.3944 0.8921 2.2669
H -3.4656 1.4275 0.5728
C 1.4402 -0.1260 -1.0678
H 2.0626 2.1089 0.6783
H -1.4729 2.7466 1.2967
C 1.2922 -0.4669 3.8675
C 1.5755 -1.6334 -1.3472
H -3.1551 -0.2792 -1.2564
H -2.5813 2.0667 -0.7994
N 2.4416 -0.7796 3.3007
C 0.1976 -2.3042 -1.3908
H 2.0963 -1.7919 -2.2914
N 0.6101 0.5509 3.2761
H 2.3171 0.2282 -0.5271
C -1.0183 -0.1257 -1.2644
C -2.3582 -0.0489 -0.5507
N 2.4859 0.1030 2.2764
C -2.5250 1.3521 0.0268
H -2.3848 -0.7957 0.2488
C 1.1387 1.9326 1.2304
C 0.1451 0.1552 -0.3110
H 0.2159 -3.2046 -2.0031
H -1.0120 0.6394 -2.0488
H 0.9355 -0.9865 4.7389
H -0.1068 -2.6063 -0.3873
C -0.0017 1.5669 0.2607
H 0.8846 2.8655 1.7343
H 0.0499 2.2785 -0.5719
H -1.3787 1.0823 1.8326
H 0.0740 -0.5390 0.5365
H 1.4113 0.4293 -2.0088
C -1.3733 -1.6203 -3.1418
C -1.3636 1.7183 0.9448
H 3.2776 0.1155 1.6598
H 2.1681 -2.1113 -0.5652
N -0.7973 -1.4046 -1.9381

Rotational constants (GHz): 0.743, 0.296, 0.246

## O=CN1CCC[C@H]2[C@@H](Cc3ncn[nH]3)CCC[C@H]21, C13H20N4O

38
O=CN1CCC[C@H]2[C@@H](Cc3ncn[nH]3)CCC[C@H]21 C13H20N4O
C -1.7193 1.5917 0.7829
C 0.9155 0.2130 2.4096
H 0.6444 -1.6468 -3.7090
C 0.1000 0.0211 -0.0041
H -1.9596 2.6455 0.9162
H -0.8816 -0.1431 -1.8837
H 0.9763 -1.5535 1.1538
C -0.5716 -2.1414 -1.1780
H 3.8733 -3.0046 -1.7302
H -3.0371 -0.9975 -1.1056
C -2.7254 0.9148 -0.1411
H 2.4517 1.0295 1.1420
N 1.8549 -2.7785 -1.0291
N 1.1933 -2.0087 -2.9510
C -0.3173 1.4785 0.1890
C -0.9197 -0.6693 -0.9214
H 2.0674 2.0425 2.5317
H -2.7511 1.4520 -1.0935
H -0.6283 -1.1193 1.7010
H 1.5593 3.9310 1.5625
C -2.3472 -0.5414 -0.3919
C 0.3128 -0.7080 1.3339
N 0.6853 2.1702 0.9967
C 2.8621 -2.7070 -1.9430
H -0.6508 -2.7148 -0.2554
C 0.8085 -2.3305 -1.7015
N 2.5146 -2.2456 -3.1280
H -3.7282 0.9754 0.2820
H 0.1337 0.6070 3.0604
H -1.2945 -2.5590 -1.8822
H -1.7395 1.1173 1.7678
O 0.0315 4.2197 0.2514
C 0.7601 3.5165 0.9289
H 1.0610 0.0283 -0.5286
H -0.3342 1.9773 -0.7847
H 1.6089 -0.3433 3.0393
H -2.4439 -1.1090 0.5379
C 1.6347 1.3898 1.7747

Rotational constants (GHz): 0.663, 0.281, 0.249